## Effects of one substituent (calculated, isolated molecules, 298.15 K, machine-learned potential, ±3 kJ/mol)

### Bond dissociation enthalpy

substituent	molecule	product	bond dissociation enthalpy (kJ/mol)
phenyl	O=C(OCCl)c1cccc(-c2ccccc2)c1	O=C(OCCl)c1cc[c]c(-c2ccccc2)c1 + [H]	472
bromo	O=C(OCCl)c1cccc(Br)c1	O=C(OCCl)c1cc[c]c(Br)c1 + [H]	484
ethyl	CCc1cccc(C(=O)OCCl)c1	CCc1[c]ccc(C(=O)OCCl)c1 + [H]	472
carbamoyl	NC(=O)c1cccc(C(=O)OCCl)c1	NC(=O)c1[c]ccc(C(=O)OCCl)c1 + [H]	467
carboxy	O=C(O)c1cccc(C(=O)OCCl)c1	O=C(O)c1[c]ccc(C(=O)OCCl)c1 + [H]	472

substituent	molecule	product	bond dissociation enthalpy (kJ/mol)
phenyl	Brc1ccc(-c2ccccc2)cn1	Brc1c[c]c(-c2ccccc2)cn1 + [H]	470
dimethylamino	CN(C)c1ccc(Br)nc1	CN(C)c1[c]cc(Br)nc1 + [H]	465
acetoxy	CC(=O)Oc1ccc(Br)nc1	CC(=O)Oc1[c]cc(Br)nc1 + [H]	479
ethynyl	C#Cc1ccc(Br)nc1	C#Cc1[c]cc(Br)nc1 + [H]	476
chloro	Clc1ccc(Br)nc1	Clc1[c]cc(Br)nc1 + [H]	478

### Hydrogenation of the C=N bond with [H][H]

substituent	molecule	product	reaction enthalpy (kJ/mol)
methoxy	COC(=N)COc1ccccc1	COC(N)COc1ccccc1	-55
tert-butyl	CC(C)(C)C(=N)COc1ccccc1	CC(C)(C)C(N)COc1ccccc1	-91
ethynyl	C#CC(=N)COc1ccccc1	C#CC(N)COc1ccccc1	-94
hydroxy	N=C(O)COc1ccccc1	NC(O)COc1ccccc1	-62
H	N=CCOc1ccccc1	NCCOc1ccccc1	-104